# Computed vibrations (isolated molecules, harmonic)

## NC[C@@H]1CC[C@@H](F)C1, C6H12FN

Harmonic vibrations (cm^-1): 60, 132, 181, 235, 253, 334, 386, 403, 542, 660, 713, 805, 841, 855, 864, 910, 948, 970, 988, 996, 1050, 1062, 1095, 1130, 1174, 1212, 1223, 1236, 1300, 1313, 1332, 1335, 1354, 1372, 1385, 1390, 1423, 1470, 1483, 1509, 1512, 1661, 2988, 3054, 3059, 3061, 3065, 3068, 3100, 3104, 3122, 3125, 3508, 3592
Zero-point energy: 112.9 kcal/mol
Entropy at 298.15 K (vibrations below 60 cm^-1 counted as 60): 368.3 J/(mol K)
Rotational constants (GHz): 3.968, 1.368, 1.291

## NC[C@@H]1CC[C@H](F)C1, C6H12FN

Harmonic vibrations (cm^-1): 25, 130, 190, 215, 266, 368, 396, 415, 441, 605, 734, 799, 842, 858, 872, 913, 964, 973, 1006, 1019, 1047, 1076, 1095, 1124, 1185, 1213, 1234, 1247, 1296, 1308, 1320, 1344, 1352, 1365, 1376, 1394, 1435, 1476, 1485, 1504, 1519, 1661, 2968, 3038, 3048, 3052, 3060, 3069, 3098, 3109, 3113, 3120, 3502, 3587
Zero-point energy: 112.7 kcal/mol
Entropy at 298.15 K (vibrations below 60 cm^-1 counted as 60): 369.3 J/(mol K)
Rotational constants (GHz): 3.763, 1.296, 1.200

## NC[C@@H]1CC[C@H]([SiH3])C1, C6H15NSi

Harmonic vibrations (cm^-1): 16, 89, 120, 146, 170, 221, 252, 295, 399, 412, 475, 581, 644, 654, 754, 827, 843, 870, 916, 935, 948, 961, 964, 968, 980, 1032, 1043, 1071, 1082, 1141, 1153, 1197, 1218, 1249, 1270, 1284, 1295, 1326, 1332, 1346, 1360, 1387, 1437, 1490, 1496, 1512, 1518, 1661, 2233, 2239, 2241, 2960, 2993, 3027, 3032, 3036, 3046, 3066, 3086, 3089, 3105, 3508, 3592
Zero-point energy: 126.7 kcal/mol
Entropy at 298.15 K (vibrations below 60 cm^-1 counted as 60): 408.4 J/(mol K)
Rotational constants (GHz): 3.274, 0.881, 0.741